**Calculated tautomers (gas phase, 298.15 K, ±2 kJ/mol)**

tautomer A,tautomer B,ΔH (A to B) (kJ/mol),ΔG (A to B) (kJ/mol),B at equilibrium (%)
C=CCCC(=O)C=CC(=C)C,C=CCC=C(O)C=CC(=C)C,32.7,33.6,<1
CC#CC=CC(=O)CC1CO1,CC#CC=CC(O)=CC1CO1,28.6,31.6,<1
CC#CCC(=O)C=CCCO,CC#CC=C(O)C=CCCO,4.7,4.2,15
CC#CCC(=O)C=CCCO,CC#CC=C(O)CC=CCO,26.1,23.9,<1
CC#CCC(=O)C=CCCO,CC#CCC(O)=CC=CCO,33.4,31.1,<1
CC#CCC(=O)C=CCCO,CC#CCC(=O)CC=CCO,7.8,9.4,2
CC(=O)C=CB(O)O,C=C(O)C=CB(O)O,49.5,48.1,<1
CC(=O)C=CC(=O)CC(N)=O,C=C(O)C=CC(O)=CC(=N)O,76.9,84.7,<1
CC(=O)C=CC(=O)CC(N)=O,CC(=O)C=CC(O)=CC(N)=O,-19.2,-17.6,>99
CC(=O)C=CC(=O)CC(N)=O,CC(=O)C=CC(=O)CC(=N)O,54.9,56.1,<1
CC(=O)C=CC(=O)CC(N)=O,CC(=O)C=CC(O)=CC(=N)O,40.4,46.0,<1
CC(=O)C=CC(=O)CCF,C=C(O)C=CC(=O)CCF,31.2,36.6,<1
CC(=O)C=CC(=O)CCF,CC(=O)C=CC(O)=CCF,25.2,26.7,<1
CC(=O)C=CC(=O)CCF,C=C(O)C=CC(O)=CCF,74.1,77.7,<1